Distorted molecules: calculated forces (hartree/bohr, ±0.00018) and positions (bohr); atoms in the order of the SMILES, hydrogens last

## C=C/C=C\[C@@H]1C[C@@H]1C(=O)OC

Energy above the relaxed shape: 0.0138 hartree

atom Fx Fy Fz x y z
C1 0.0237 0.0030 -0.0114 -6.272 -4.130 3.446
C2 -0.0233 0.0342 0.0262 -3.977 -3.484 2.565
C3 -0.0492 -0.0085 0.0259 -2.854 -0.987 2.992
C4 0.0349 0.0210 -0.0189 -0.629 -0.202 2.267
C5 0.0017 -0.0106 -0.0127 1.196 -1.705 0.805
C6 0.0112 -0.0396 -0.0201 3.952 -1.155 1.080
C7 -0.0052 0.0200 0.0142 2.736 -0.524 -1.417
C8 -0.0035 -0.0386 -0.0356 2.452 2.256 -1.965
O9 0.0007 0.0268 0.0273 2.575 3.931 -0.496
O10 0.0003 -0.0278 0.0169 2.053 2.637 -4.487
C11 0.0461 0.0282 0.0083 1.668 5.140 -5.180
H12 -0.0090 0.0160 0.0106 -7.430 -2.900 4.498
H13 -0.0074 -0.0201 -0.0038 -7.012 -5.937 3.079
H14 0.0194 -0.0286 -0.0214 -2.923 -4.777 1.563
H15 0.0061 -0.0088 -0.0094 -4.013 0.325 4.139
H16 0.0006 -0.0079 0.0008 -0.094 1.758 2.650
H17 0.0082 0.0181 0.0060 0.630 -3.682 0.375
H18 0.0022 0.0182 0.0116 4.513 0.363 2.230
H19 -0.0122 0.0113 0.0022 5.309 -2.747 1.035
H20 -0.0001 -0.0023 -0.0007 3.062 -1.693 -3.044
H21 -0.0066 0.0016 -0.0157 1.555 5.150 -7.182
H22 -0.0176 -0.0118 -0.0066 3.363 6.316 -4.611
H23 -0.0211 0.0061 0.0067 0.099 5.964 -4.263

## C=C(C)/C=C/c1cccc(S)c1

Energy above the relaxed shape: 0.0585 hartree

atom Fx Fy Fz x y z
C1 0.0126 -0.0418 0.0152 2.771 -5.313 4.671
C2 0.0278 0.0292 0.0013 3.061 -3.195 3.376
C3 0.0046 -0.0566 -0.0362 5.503 -1.614 3.586
C4 -0.0593 -0.0003 -0.0037 1.123 -2.305 1.727
C5 0.0640 -0.0230 0.0281 0.958 -0.065 0.488
C6 -0.0323 -0.0068 -0.0257 -0.994 0.921 -1.000
C7 0.0038 0.1602 -0.0731 -3.173 -0.499 -1.395
C8 -0.0454 -0.1529 0.0481 -5.011 0.821 -2.959
C9 0.0249 0.1122 -0.0341 -4.831 3.006 -3.986
C10 -0.0070 -0.0222 -0.0156 -2.589 4.476 -3.516
S11 -0.0067 0.0153 -0.0092 -2.000 7.427 -4.807
C12 0.0083 -0.0105 0.0397 -0.664 3.299 -2.246
H13 0.0001 0.0102 -0.0030 1.156 -6.589 4.528
H14 -0.0109 0.0121 -0.0025 4.357 -6.161 5.736
H15 -0.0006 0.0072 0.0384 6.187 -1.591 1.500
H16 -0.0116 0.0174 -0.0156 6.860 -2.694 4.826
H17 -0.0009 0.0201 0.0060 5.135 0.226 4.267
H18 0.0174 0.0082 -0.0031 -0.630 -3.497 1.781
H19 -0.0033 0.0103 -0.0020 2.744 0.946 0.565
H20 -0.0207 -0.1076 0.0436 -3.558 -2.157 -0.783
H21 0.0301 0.0244 0.0040 -6.817 -0.373 -3.311
H22 0.0015 -0.0068 0.0038 -6.297 3.887 -5.133
H23 0.0086 -0.0055 0.0089 -4.110 7.730 -6.252
H24 -0.0050 0.0074 -0.0134 1.097 4.181 -1.628

## CC(=O)OC/N=C/N(C)C

Energy above the relaxed shape: 0.0169 hartree

atom Fx Fy Fz x y z
C1 0.0080 -0.0014 -0.0001 4.155 -3.640 -4.372
C2 0.1818 -0.0105 0.0224 2.460 -1.469 -3.707
O3 -0.2052 0.0029 -0.0289 0.382 -1.431 -3.995
O4 0.0137 0.0129 0.0074 3.789 0.439 -2.694
C5 0.0032 -0.0038 -0.0020 2.304 2.526 -1.764
N6 -0.0016 0.0001 0.0003 1.230 1.909 0.640
C7 0.0019 0.0001 0.0006 -1.180 1.663 0.633
N8 -0.0017 0.0001 -0.0002 -2.547 1.187 2.740
C9 0.0002 0.0004 0.0008 -5.095 0.238 2.497
C10 0.0003 -0.0001 0.0002 -1.251 0.643 5.081
H11 0.0005 -0.0006 0.0001 4.862 -4.486 -2.637
H12 0.0003 -0.0009 0.0001 5.775 -2.973 -5.446
H13 -0.0002 0.0001 -0.0001 3.100 -5.030 -5.445
H14 -0.0005 0.0006 0.0001 0.896 3.009 -3.199
H15 -0.0005 0.0004 0.0000 3.672 4.041 -1.568
H16 -0.0005 0.0001 -0.0004 -2.312 1.855 -1.079
H17 0.0000 0.0001 0.0000 -5.883 0.824 0.692
H18 -0.0002 -0.0004 0.0000 -5.152 -1.825 2.599
H19 0.0003 -0.0001 -0.0005 -6.271 0.997 4.008
H20 0.0000 0.0000 0.0001 -2.478 1.135 6.657
H21 0.0001 0.0000 0.0000 -0.753 -1.359 5.220
H22 0.0000 0.0000 0.0000 0.475 1.746 5.159

## CC(=O)Cc1ccc(CF)cc1

Energy above the relaxed shape: 0.2424 hartree

atom Fx Fy Fz x y z
C1 0.0980 0.0066 0.1124 3.540 2.121 4.393
C2 -0.0464 -0.0094 -0.0518 1.862 0.093 5.086
O3 -0.0148 0.0127 0.0540 0.310 0.143 6.712
C4 0.1227 0.0141 0.0020 1.485 -1.981 3.173
C5 0.1837 -0.0322 0.0134 0.177 -1.354 0.848
C6 -0.0012 0.0114 -0.1077 1.588 -1.017 -1.385
C7 -0.1517 -0.0052 0.2425 0.525 -0.358 -3.813
C8 0.2161 -0.0249 -0.2628 -2.560 0.300 -3.381
C9 -0.0050 0.0065 -0.0050 -3.882 0.813 -5.772
F10 0.0317 0.0144 0.0005 -2.423 1.182 -7.894
C11 -0.1905 -0.0192 0.2572 -3.194 -0.002 -1.259
C12 -0.2071 0.0676 -0.0165 -2.066 -0.906 1.125
H13 -0.0110 -0.0070 0.0201 3.402 3.821 5.549
H14 -0.0110 0.0221 -0.1052 3.325 3.033 2.804
H15 -0.0466 0.0011 -0.0204 5.717 1.668 4.811
H16 -0.0343 -0.0517 0.0263 0.906 -3.469 4.213
H17 -0.0186 -0.0065 -0.0114 3.561 -2.414 2.850
H18 -0.0030 -0.0039 0.0218 3.598 -1.390 -1.672
H19 0.0899 0.0089 -0.1490 1.486 -0.318 -5.265
H20 -0.0298 0.0265 -0.0120 -4.722 2.537 -5.264
H21 -0.0274 -0.0180 0.0227 -5.057 -0.558 -6.648
H22 0.0367 -0.0074 0.0069 -5.397 0.398 -1.108
H23 0.0195 -0.0064 -0.0381 -3.159 -0.818 3.007